Conformers, calculated (gas phase, atoms numbered as in the SMILES, hydrogens last, ±0.004 eV):

CN(C)[C@@]12CCS[C@@H]1[C@H](NO)C[C@@]2(Cl)C(N)=O

conformer  shape                                                                                                                                   ΔE (eV)
1          C1-N2-C4-C5 71°; C8-C9-N10-O11 82°; C9-N10-O11-H31 -94°; C12-C13-C15-N16 -138°; C13-C15-N16-H34 11°                                     0.000
2          C1-N2-C4-C5 73°; C8-C9-N10-O11 -76°; C9-N10-O11-H31 101°; C12-C13-C15-N16 -132°; C13-C15-N16-H34 8°                                     0.038
3          C1-N2-C4-C5 68°; C8-C9-N10-O11 -178°; C9-N10-O11-H31 -124°; C12-C13-C15-N16 109°; C13-C15-N16-H34 22°; hydrogen bond N16-H···N2 1.88 Å  0.122
4          C1-N2-C4-C5 50°; C8-C9-N10-O11 58°; C9-N10-O11-H31 126°; C12-C13-C15-N16 -153°; C13-C15-N16-H34 173°                                    0.213
5          C1-N2-C4-C5 -85°; C8-C9-N10-O11 -177°; C9-N10-O11-H31 -120°; C12-C13-C15-N16 -142°; C13-C15-N16-H34 16°                                 0.218

C#CC[C@@H](C#N)Cc1ccc(C)cc1

conformer  shape                                                 ΔE (eV)
1          C2-C3-C4-C5 174°; C3-C4-C7-C8 -57°; C4-C7-C8-C9 95°   0.000
2          C2-C3-C4-C5 175°; C3-C4-C7-C8 -57°; C4-C7-C8-C9 -81°  0.001
3          C2-C3-C4-C5 -64°; C3-C4-C7-C8 61°; C4-C7-C8-C9 78°    0.020
4          C2-C3-C4-C5 -64°; C3-C4-C7-C8 61°; C4-C7-C8-C9 77°    0.021
5          C2-C3-C4-C5 174°; C3-C4-C7-C8 173°; C4-C7-C8-C9 92°   0.031

CN(C)[C@@H]1C[C@@H](Cc2ccccc2)OC1=O

conformer  shape                                                 ΔE (eV)
1          C1-N2-C4-C5 73°; C5-C6-C7-C8 51°; C6-C7-C8-C9 79°     0.000
2          C1-N2-C4-C5 -57°; C5-C6-C7-C8 51°; C6-C7-C8-C9 -98°   0.034
3          C1-N2-C4-C5 72°; C5-C6-C7-C8 -69°; C6-C7-C8-C9 -75°   0.077
4          C1-N2-C4-C5 -73°; C5-C6-C7-C8 -66°; C6-C7-C8-C9 -74°  0.079

C#CC[C@@H](CCC(=O)O)C(=O)O

conformer  shape                                                                                      ΔE (eV)
1          C2-C3-C4-C5 178°; C3-C4-C5-C6 -178°; C4-C5-C6-C7 68°; C5-C6-C7-O8 11°; C6-C7-O9-H21 -179°  0.000
2          C2-C3-C4-C5 64°; C3-C4-C5-C6 -175°; C4-C5-C6-C7 177°; C5-C6-C7-O8 0°; C6-C7-O9-H21 -180°   0.018
3          C2-C3-C4-C5 53°; C3-C4-C5-C6 48°; C4-C5-C6-C7 58°; C5-C6-C7-O8 -85°; C6-C7-O9-H21 -174°    0.023
4          C2-C3-C4-C5 64°; C3-C4-C5-C6 -178°; C4-C5-C6-C7 68°; C5-C6-C7-O8 7°; C6-C7-O9-H21 -180°    0.034
5          C2-C3-C4-C5 53°; C3-C4-C5-C6 53°; C4-C5-C6-C7 177°; C5-C6-C7-O8 0°; C6-C7-O9-H21 180°      0.035

C=C[C@@H]1C[C@@H](C(C)C)CO1

conformer  shape                                 ΔE (eV)
1          C1-C2-C3-C4 113°; C4-C5-C6-C7 -62°    0.000
2          C1-C2-C3-C4 -122°; C4-C5-C6-C7 175°   0.031
3          C1-C2-C3-C4 -20°; C4-C5-C6-C7 -62°    0.068
4          C1-C2-C3-C4 115°; C4-C5-C6-C7 -75°    0.071
5          C1-C2-C3-C4 -118°; C4-C5-C6-C7 -179°  0.074

C=C[C@@H]1C[C@H](C(C)C)CO1

conformer  shape                                ΔE (eV)
1          C1-C2-C3-C4 -118°; C4-C5-C6-C7 62°   0.000
2          C1-C2-C3-C4 116°; C4-C5-C6-C7 62°    0.010
3          C1-C2-C3-C4 -117°; C4-C5-C6-C7 66°   0.039
4          C1-C2-C3-C4 -19°; C4-C5-C6-C7 -175°  0.049
5          C1-C2-C3-C4 113°; C4-C5-C6-C7 170°   0.049